Calculated reaction enthalpies from bond strengths (gas phase, 298.15 K, bond dissociation enthalpies in kcal/mol, ±0.6 kcal/mol)

COC(=O)c1ccc2ccc(C(C)(C)C)cc2n1 + N (ammonia) → CC(C)(C)c1ccc2ccc(C(N)=O)nc2c1 + CO (methanol): ΔH -2.0 kcal/mol
  broken: C-O in COC(=O)c1ccc2ccc(C(C)(C)C)cc2n1 100.2, N-H in N (ammonia) 107.2
  formed: C-N in CC(C)(C)c1ccc2ccc(C(N)=O)nc2c1 104.7, O-H in CO (methanol) 104.7

C#CCC(=O)CC#N + Cl (hydrogen chloride) → C#CC(Cl)C(=O)CC#N + [H][H] (hydrogen): ΔH 21.4 kcal/mol
  broken: C-H in C#CCC(=O)CC#N 85.1, Cl-H in Cl (hydrogen chloride) 103.0
  formed: C-Cl in C#CC(Cl)C(=O)CC#N 62.6, H-H in [H][H] (hydrogen) 104.1